Interaction energies (computed, gas phase, molecules kept rigid in the shapes that they have in contact, zero with the same shapes far apart, ±0.004 eV)

CC(C)C[P@@H]F and CC(C)=O, P···O

distance (Å): interaction energy (eV)
2.53: -0.143
2.73: -0.210
2.93: -0.226
3.13: -0.216
3.33: -0.194
3.63: -0.157
3.93: -0.123
4.43: -0.081
4.93: -0.054
5.93: -0.026
6.93: -0.014
8.93: -0.006

FC(F)F and C[N+](=O)[O-], C···N

2.89: -0.075
3.09: -0.171
3.29: -0.192
3.49: -0.181
3.69: -0.159
3.99: -0.124
4.29: -0.095
4.79: -0.062
5.29: -0.042
6.29: -0.022
7.29: -0.014
9.29: -0.006

O=CC(F)(F)F and O=c1cccc[nH]1, O···H

1.60: -0.160
1.80: -0.378
2.00: -0.427
2.20: -0.402
2.40: -0.351
2.70: -0.270
3.00: -0.204
3.50: -0.129
4.00: -0.085
5.00: -0.043
6.00: -0.024
8.00: -0.010

O=[N+]([O-])N1CC1 and c1cnc[nH]1, N···N

2.68: -0.163
2.88: -0.315
3.08: -0.349
3.28: -0.331
3.48: -0.294
3.78: -0.232
4.08: -0.180
4.58: -0.119
5.08: -0.081
6.08: -0.042
7.08: -0.026
9.08: -0.011

CC#CC1=CC1 and c1ccccc1, C···C

3.00: -0.078
3.20: -0.135
3.40: -0.149
3.60: -0.141
3.80: -0.124
4.10: -0.096
4.40: -0.071
4.90: -0.040
5.40: -0.022
6.40: -0.007
7.40: -0.003
9.40: 0.000

CN(C)C(Cl)Cl and CC=O, N···C

2.60: -0.112
2.80: -0.217
3.00: -0.242
3.20: -0.228
3.40: -0.200
3.70: -0.155
4.00: -0.117
4.50: -0.073
5.00: -0.047
6.00: -0.022
7.00: -0.012
9.00: -0.005